## Conformers, calculated (isolated molecules, atoms numbered as in the SMILES, hydrogens last, ±0.1 kcal/mol)

### C=C[C@@H](OC(=O)CCN)SC

conformer: shape | ΔE (kcal/mol)
1: C1-C2-C3-O4 -4°; C2-C3-O4-C5 -152°; C3-O4-C5-O6 10°; O4-C5-C7-C8 59°; C5-C7-C8-N9 53° | 0.00
2: C1-C2-C3-O4 116°; C2-C3-O4-C5 -95°; C3-O4-C5-O6 -1°; O4-C5-C7-C8 172°; C5-C7-C8-N9 -64° | 0.93
3: C1-C2-C3-O4 -5°; C2-C3-O4-C5 -132°; C3-O4-C5-O6 -1°; O4-C5-C7-C8 -177°; C5-C7-C8-N9 177° | 2.13
4: C1-C2-C3-O4 122°; C2-C3-O4-C5 -138°; C3-O4-C5-O6 2°; O4-C5-C7-C8 84°; C5-C7-C8-N9 -70° | 2.26
5: C1-C2-C3-O4 -4°; C2-C3-O4-C5 -135°; C3-O4-C5-O6 1°; O4-C5-C7-C8 80°; C5-C7-C8-N9 180° | 2.44

### C#CCC(=O)SCC(=O)OC

1: C2-C3-C4-O5 -25°; C3-C4-S6-C7 173°; C4-S6-C7-C8 -67°; S6-C7-C8-O9 -13°; C7-C8-O10-C11 -180° | 0.00
2: C2-C3-C4-O5 105°; C3-C4-S6-C7 178°; C4-S6-C7-C8 62°; S6-C7-C8-O9 -160°; C7-C8-O10-C11 -180° | 0.90
3: C2-C3-C4-O5 90°; C3-C4-S6-C7 177°; C4-S6-C7-C8 -179°; S6-C7-C8-O9 -4°; C7-C8-O10-C11 180° | 1.33
4: C2-C3-C4-O5 83°; C3-C4-S6-C7 178°; C4-S6-C7-C8 179°; S6-C7-C8-O9 4°; C7-C8-O10-C11 -179° | 1.34
5: C2-C3-C4-O5 -1°; C3-C4-S6-C7 180°; C4-S6-C7-C8 -180°; S6-C7-C8-O9 0°; C7-C8-O10-C11 -180° | 1.44

### C[Si](C)(C)[C@@H]1CCCC[C@@H](/C=C/[C@H]2CC[C@H]3NCN[C@H]23)C1

1: C1-Si2-C5-C6 74°; C9-C10-C11-C12 6°; C11-C12-C13-C14 133° | 0.00
2: C1-Si2-C5-C6 56°; C9-C10-C11-C12 -120°; C11-C12-C13-C14 122° | 0.37
3: C1-Si2-C5-C6 55°; C9-C10-C11-C12 -122°; C11-C12-C13-C14 12° | 1.41

### C[Si](C)(C)[C@@H]1CCCC[C@H](/C=C/[C@@H]2CC[C@@H]3NCN[C@@H]23)C1

1: C1-Si2-C5-C6 -63°; C9-C10-C11-C12 117°; C11-C12-C13-C14 -122° | 0.00
2: C1-Si2-C5-C6 -64°; C9-C10-C11-C12 123°; C11-C12-C13-C14 128° | 0.03
3: C1-Si2-C5-C6 56°; C9-C10-C11-C12 -10°; C11-C12-C13-C14 127° | 0.58
4: C1-Si2-C5-C6 -61°; C9-C10-C11-C12 119°; C11-C12-C13-C14 -14° | 1.03
5: C1-Si2-C5-C6 -58°; C9-C10-C11-C12 -17°; C11-C12-C13-C14 -122° | 1.10

### O=C(Cc1ccco1)O/N=C/C1CC1

1: O1-C2-C3-C4 -150°; C2-C3-C4-C5 -115°; O1-C2-O9-N10 -3°; C2-O9-N10-C11 169°; N10-C11-C12-C13 146° | 0.00
2: O1-C2-C3-C4 -14°; C2-C3-C4-C5 3°; O1-C2-O9-N10 -6°; C2-O9-N10-C11 168°; N10-C11-C12-C13 -147° | 0.07
3: O1-C2-C3-C4 153°; C2-C3-C4-C5 115°; O1-C2-O9-N10 2°; C2-O9-N10-C11 -170°; N10-C11-C12-C13 63° | 0.61
4: O1-C2-C3-C4 -100°; C2-C3-C4-C5 95°; O1-C2-O9-N10 2°; C2-O9-N10-C11 177°; N10-C11-C12-C13 -60° | 0.81
5: O1-C2-C3-C4 92°; C2-C3-C4-C5 -102°; O1-C2-O9-N10 -1°; C2-O9-N10-C11 -175°; N10-C11-C12-C13 60° | 0.84

### C=C[C@@H]1CCC[C@H](c2ccccc2)O1

1: C1-C2-C3-C4 122°; C6-C7-C8-C9 91°; C2 on C3 equatorial; C8 on C7 equatorial | 0.00
2: C1-C2-C3-C4 -113°; C6-C7-C8-C9 -88°; C2 on C3 equatorial; C8 on C7 equatorial | 0.44
3: C1-C2-C3-C4 -11°; C6-C7-C8-C9 90°; C2 on C3 equatorial; C8 on C7 equatorial | 0.74
4: C1-C2-C3-C4 119°; C6-C7-C8-C9 7°; C2 on C3 equatorial; C8 on C7 equatorial | 1.21
5: C1-C2-C3-C4 -114°; C6-C7-C8-C9 -173°; C2 on C3 equatorial; C8 on C7 equatorial | 1.61